# Conformers of CC(=O)N[C@]1(S)[C@H](C#N)N[C@](Nc2ccccc2)(C(F)F)[C@H]1N, computed (gas phase, atoms numbered as in the SMILES, hydrogens last, machine-learned potential, ±0.4 kJ/mol)

{"conformer": "1", "shape": "C1-C2-N4-C5 173°; C2-N4-C5-S6 -68°; N4-C5-S6-H28 57°; N10-C11-N12-C13 -72°; C11-N12-C13-C14 43°; hydrogen bond N12-H···N23 2.10 Å", "relative_energy_kj_per_mol": 0.0}
{"conformer": "2", "shape": "C1-C2-N4-C5 -174°; C2-N4-C5-S6 69°; N4-C5-S6-H28 -48°; N10-C11-N12-C13 -44°; C11-N12-C13-C14 -110°", "relative_energy_kj_per_mol": 9.9}
{"conformer": "3", "shape": "C1-C2-N4-C5 175°; C2-N4-C5-S6 -60°; N4-C5-S6-H28 70°; N10-C11-N12-C13 -21°; C11-N12-C13-C14 142°; hydrogen bond N12-H···N23 2.05 Å; hydrogen bond N23-H···O3 2.00 Å", "relative_energy_kj_per_mol": 13.4}
{"conformer": "4", "shape": "C1-C2-N4-C5 -179°; C2-N4-C5-S6 72°; N4-C5-S6-H28 162°; N10-C11-N12-C13 -57°; C11-N12-C13-C14 15°", "relative_energy_kj_per_mol": 27.3}